## Conformers (computed, gas phase, atoms numbered as in the SMILES, hydrogens last, ±0.4 kJ/mol)

### CC(=O)O[C@@H]1CCCC[C@H]1OC(C)=O

conformer	shape	ΔE (kJ/mol)
1	C1-C2-O4-C5 179°; C2-O4-C5-C6 -85°; C9-C10-O11-C12 -85°; C10-O11-C12-C13 180°; O4 on C5 equatorial; O11 on C10 equatorial	0.0
2	C1-C2-O4-C5 179°; C2-O4-C5-C6 -86°; C9-C10-O11-C12 -86°; C10-O11-C12-C13 180°; O4 on C5 equatorial; O11 on C10 equatorial	0.2
3	C1-C2-O4-C5 -179°; C2-O4-C5-C6 -145°; C9-C10-O11-C12 62°; C10-O11-C12-C13 173°; O4 on C5 equatorial; O11 on C10 equatorial	10.0
4	C1-C2-O4-C5 177°; C2-O4-C5-C6 66°; C9-C10-O11-C12 65°; C10-O11-C12-C13 -179°; O4 on C5 equatorial; O11 on C10 equatorial	19.1
5	C1-C2-O4-C5 -173°; C2-O4-C5-C6 -147°; C9-C10-O11-C12 -147°; C10-O11-C12-C13 -173°	21.2

### CC(=O)O[C@H]1CCCC[C@H]1OC(C)=O

conformer	shape	ΔE (kJ/mol)
1	C1-C2-O4-C5 179°; C2-O4-C5-C6 145°; C9-C10-O11-C12 -158°; C10-O11-C12-C13 -173°; O4 on C5 axial; O11 on C10 equatorial	0.0
2	C1-C2-O4-C5 178°; C2-O4-C5-C6 86°; C9-C10-O11-C12 -83°; C10-O11-C12-C13 -180°; O4 on C5 axial; O11 on C10 equatorial	6.1
3	C1-C2-O4-C5 179°; C2-O4-C5-C6 84°; C9-C10-O11-C12 -155°; C10-O11-C12-C13 -178°; O4 on C5 axial; O11 on C10 equatorial	6.4
4	C1-C2-O4-C5 179°; C2-O4-C5-C6 84°; C9-C10-O11-C12 -81°; C10-O11-C12-C13 178°	30.1
5	C1-C2-O4-C5 -177°; C2-O4-C5-C6 82°; C9-C10-O11-C12 -145°; C10-O11-C12-C13 14°; O4 on C5 equatorial; O11 on C10 axial	32.3

### CC(=O)O[C@@H]1CCCC[C@H]1S(C)(=O)=O

conformer	shape	ΔE (kJ/mol)
1	C1-C2-O4-C5 -177°; C2-O4-C5-C6 -83°; C9-C10-S11-C12 -155°; O4 on C5 equatorial; S11 on C10 equatorial	0.0
2	C1-C2-O4-C5 -174°; C2-O4-C5-C6 64°; C9-C10-S11-C12 -168°; O4 on C5 equatorial; S11 on C10 equatorial	7.7
3	C1-C2-O4-C5 171°; C2-O4-C5-C6 68°; C9-C10-S11-C12 80°; O4 on C5 equatorial; S11 on C10 equatorial	8.8
4	C1-C2-O4-C5 -172°; C2-O4-C5-C6 -96°; C9-C10-S11-C12 -58°; O4 on C5 equatorial; S11 on C10 equatorial	9.8
5	C1-C2-O4-C5 179°; C2-O4-C5-C6 -161°; C9-C10-S11-C12 -166°	13.2

### CC(=O)O[C@@H]1CCCC[C@@H]1[N+](=O)[O-]

conformer	shape	ΔE (kJ/mol)
1	C1-C2-O4-C5 -178°; C2-O4-C5-C6 -84°; C9-C10-N11-O12 175°; O4 on C5 axial; N11 on C10 equatorial	0.0
2	C1-C2-O4-C5 179°; C2-O4-C5-C6 -84°; C9-C10-N11-O12 114°; O4 on C5 equatorial; N11 on C10 axial	6.4
3	C1-C2-O4-C5 -175°; C2-O4-C5-C6 -162°; C9-C10-N11-O12 143°	22.8
4	C1-C2-O4-C5 179°; C2-O4-C5-C6 49°; C9-C10-N11-O12 142°; O4 on C5 equatorial; N11 on C10 axial	27.7
5	C1-C2-O4-C5 177°; C2-O4-C5-C6 -85°; C9-C10-N11-O12 128°	28.7

### CC(C)(C)[C@@H]1CCCC[C@H]1Br

conformer	shape	ΔE (kJ/mol)
1	C1-C2-C5-C6 -152°; C2 on C5 equatorial; Br11 on C10 equatorial	0.0
2	C1-C2-C5-C6 -159°; C2 on C5 axial; Br11 on C10 axial	1.7
3	C1-C2-C5-C6 -168°	4.1
4	C1-C2-C5-C6 51°	16.9
5	C1-C2-C5-C6 -42°	24.1

### CC(C)(C)[C@@H]1CCCC[C@@H]1C(C)(C)C

conformer	shape	ΔE (kJ/mol)
1	C1-C2-C5-C6 -66°; C9-C10-C11-C12 -90°; C2 on C5 equatorial; C11 on C10 axial	0.0
2	C1-C2-C5-C6 172°; C9-C10-C11-C12 -38°; C2 on C5 equatorial; C11 on C10 axial	10.8
3	C1-C2-C5-C6 -177°; C9-C10-C11-C12 160°	20.6
4	C1-C2-C5-C6 46°; C9-C10-C11-C12 70°	25.5